# Calculated electron affinities of radicals (isolated molecules, 298.15 K, ±0.5 kcal/mol)

| radical | anion | electron affinity (kcal/mol) |
| --- | --- | --- |
| C1CC2C3=N[N]N=C3CC12 | C1CC2c3n[n-]nc3CC12 | 72.8 |